Computed forces (±0.009 eV/Å), one bond to hydrogen stretched or pressed. Atoms in the order of the SMILES, hydrogens last

molecule                    bond     relaxed length (Å)  length (Å)  force on H, away from its neighbour (eV/Å)  energy above the relaxed shape (eV)
C#C/C(=C/C=C)C(=O)C(C)(C)C  C11–H22  1.091               1.418       -4.445                                      0.989
Fc1ccc(C/C=C\c2ccco2)cc1    C14–H25  1.083               1.299       -4.153                                      0.551
CC(=O)CC(O)(O)CNC(C)=O      C11–H24  1.088               0.958       6.364                                       0.363
N#Cc1cc(Br)n[nH]1           N8–H10   1.005               0.885       8.328                                       0.440
C=C[C@@H](N/C=C/C=O)C(C)=O  C6–H18   1.080               0.995       3.913                                       0.155
CC(=O)CC(=O)C(=O)[SiH3]     Si9–H15  1.471               1.618       -1.999                                      0.163